## Conformers, calculated (gas phase, atoms numbered as in the SMILES, hydrogens last, from a machine-learned potential, ±0.1 kcal/mol)

### C1C[C@@]23CSCC[C@H]2CSCC[C@H]3CN1

conformer  shape                                                                                                             ΔE (kcal/mol)
1          C4 on C3 axial; C8 on C3 equatorial; C12 on C13 axial; C2 on C3 axial; C13 on C3 equatorial; C9 on C8 equatorial  0.00
2          differs in other angles                                                                                           3.15
3          differs in other angles                                                                                           3.89

### CC#C/C=C\C=C\F

conformer  shape              ΔE (kcal/mol)
1          C4-C5-C6-C7 -180°  0.00
2          C4-C5-C6-C7 4°     2.70

### C#Cc1cccc(C(=O)O)c1SC

conformer  shape                                                        ΔE (kcal/mol)
1          C6-C7-C8-O9 -1°; C7-C8-O10-H18 -1°; C7-C11-S12-C13 -103°     0.00
2          C6-C7-C8-O9 -128°; C7-C8-O10-H18 -177°; C7-C11-S12-C13 -95°  0.67
3          C6-C7-C8-O9 55°; C7-C8-O10-H18 -180°; C7-C11-S12-C13 -104°   0.93
4          C6-C7-C8-O9 -139°; C7-C8-O10-H18 -177°; C7-C11-S12-C13 123°  1.29

### C=Cc1cccc(O)n1

conformer  shape                                  ΔE (kcal/mol)
1          C1-C2-C3-C4 -180°; C6-C7-O8-H16 -179°  0.00
2          C1-C2-C3-C4 3°; C6-C7-O8-H16 -180°     0.96
3          C1-C2-C3-C4 180°; C6-C7-O8-H16 0°      4.80
4          C1-C2-C3-C4 -2°; C6-C7-O8-H16 0°       5.84

### CN(C)[C@@H]1[C@@H](CC(=O)c2nnns2)C[C@@H]2CCS[C@H]2[C@@H]1SCC=O

conformer  shape                                                                                                                                                                                              ΔE (kcal/mol)
1          C1-N2-C4-C5 170°; C4-C5-C6-C7 -168°; C5-C6-C7-O8 74°; C6-C7-C9-N10 3°; C19-C20-S21-C22 101°; N2 on C4 axial; C6 on C5 axial; C16 on C15 equatorial; S18 on C19 equatorial; S21 on C20 equatorial   0.00
2          C1-N2-C4-C5 161°; C4-C5-C6-C7 -65°; C5-C6-C7-O8 -9°; C6-C7-C9-N10 9°; C19-C20-S21-C22 168°; N2 on C4 axial; C6 on C5 axial; C16 on C15 equatorial; S18 on C19 equatorial; S21 on C20 equatorial    0.75
3          C1-N2-C4-C5 -164°; C4-C5-C6-C7 33°; C5-C6-C7-O8 53°; C6-C7-C9-N10 -7°; C19-C20-S21-C22 67°                                                                                                         1.35
4          C1-N2-C4-C5 -61°; C4-C5-C6-C7 -163°; C5-C6-C7-O8 12°; C6-C7-C9-N10 4°; C19-C20-S21-C22 177°; N2 on C4 axial; C6 on C5 axial; C16 on C15 equatorial; S18 on C19 equatorial; S21 on C20 equatorial   1.79
5          C1-N2-C4-C5 -76°; C4-C5-C6-C7 -71°; C5-C6-C7-O8 -5°; C6-C7-C9-N10 150°; C19-C20-S21-C22 147°; N2 on C4 axial; C6 on C5 axial; C16 on C15 equatorial; S18 on C19 equatorial; S21 on C20 equatorial  4.71

### CN(C)[C@@H]1[C@@H](CC(=O)c2nnns2)C[C@H]2CCS[C@@H]2[C@H]1SCC=O

conformer  shape                                                                                                                                                                                                         ΔE (kcal/mol)
1          C1-N2-C4-C5 87°; C4-C5-C6-C7 -52°; C5-C6-C7-O8 125°; C6-C7-C9-N10 -1°; C19-C20-S21-C22 -73°; N2 on C4 equatorial; C6 on C5 equatorial; C16 on C15 equatorial; S18 on C19 equatorial; S21 on C20 equatorial    0.00
2          C1-N2-C4-C5 -137°; C4-C5-C6-C7 -52°; C5-C6-C7-O8 125°; C6-C7-C9-N10 -1°; C19-C20-S21-C22 -89°; N2 on C4 equatorial; C6 on C5 equatorial; C16 on C15 equatorial; S18 on C19 equatorial; S21 on C20 equatorial  0.78
3          C1-N2-C4-C5 -141°; C4-C5-C6-C7 -70°; C5-C6-C7-O8 -59°; C6-C7-C9-N10 1°; C19-C20-S21-C22 -89°; N2 on C4 equatorial; C6 on C5 equatorial; C16 on C15 equatorial; S18 on C19 equatorial; S21 on C20 equatorial   0.98
4          C1-N2-C4-C5 -144°; C4-C5-C6-C7 -68°; C5-C6-C7-O8 -61°; C6-C7-C9-N10 0°; C19-C20-S21-C22 55°; N2 on C4 equatorial; C6 on C5 equatorial; C16 on C15 equatorial; S18 on C19 equatorial; S21 on C20 equatorial    1.37
5          C1-N2-C4-C5 82°; C4-C5-C6-C7 -163°; C5-C6-C7-O8 11°; C6-C7-C9-N10 4°; C19-C20-S21-C22 -90°; N2 on C4 equatorial; C6 on C5 equatorial; C16 on C15 equatorial; S18 on C19 equatorial; S21 on C20 equatorial     5.18